Conformers, calculated (gas phase, atoms numbered as in the SMILES, hydrogens last, from a machine-learned potential, ±0.1 kcal/mol)

**C[C@H](c1cnccn1)[C@@H]1CCCCO[C@@H]1Nc1cnccn1**

conformer: shape, relative energy (kcal/mol)
1: C1-C2-C3-C4 113°; C1-C2-C9-C10 -47°; O14-C15-N16-C17 174°; C15-N16-C17-C18 168°, 0.00
2: C1-C2-C3-C4 118°; C1-C2-C9-C10 -54°; O14-C15-N16-C17 172°; C15-N16-C17-C18 169°, 0.06
3: C1-C2-C3-C4 118°; C1-C2-C9-C10 -71°; O14-C15-N16-C17 87°; C15-N16-C17-C18 -23°, 0.15
4: C1-C2-C3-C4 -55°; C1-C2-C9-C10 -26°; O14-C15-N16-C17 74°; C15-N16-C17-C18 -161°; hydrogen bond N16-H···N8 2.14 Å, 1.12
5: C1-C2-C3-C4 132°; C1-C2-C9-C10 -137°; O14-C15-N16-C17 166°; C15-N16-C17-C18 167°; hydrogen bond N16-H···N8 2.10 Å, 2.30

**COc1ccc(-c2ccnc(CCl)n2)cc1**

1: C1-O2-C3-C4 1°; C5-C6-C7-C8 162°; N10-C11-C12-Cl13 -99°, 0.00
2: C1-O2-C3-C4 179°; C5-C6-C7-C8 159°; N10-C11-C12-Cl13 -96°, 0.15
3: C1-O2-C3-C4 179°; C5-C6-C7-C8 15°; N10-C11-C12-Cl13 -90°, 0.17